## Bonds broken and formed, calculated (gas phase, 298.15 K, bond dissociation enthalpies in kcal/mol, ±0.6 kcal/mol)

COC(=O)C(N)C(=O)OCN + OO → COC(=O)C(N)O + NCOC(=O)O; broken C-C in COC(=O)C(N)C(=O)OCN 70.8, O-O in OO 50.1; formed C-O in COC(=O)C(N)O 80.2, C-O in NCOC(=O)O 110.9; ΔH 120.9 - 191.1 = -70.2 kcal/mol

NC(C(=O)NCC(=O)O)[N+](=O)[O-] + O → O=C(O)CNO + NC(C=O)[N+](=O)[O-]; broken N-C in NC(C(=O)NCC(=O)O)[N+](=O)[O-] 100.7, O-H in O 118.6; formed N-O in O=C(O)CNO 62.7, C-H in NC(C=O)[N+](=O)[O-] 91.1; ΔH 219.3 - 153.8 = 65.5 kcal/mol